## Computed conformers (isolated molecules, atoms numbered as in the SMILES, hydrogens last, from a machine-learned potential, ±0.4 kJ/mol)

### O=C(NC1CCSCC1)[C@@]12CCCO[C@@H]1C[C@@H]1NCC[C@@H]12

| conformer | shape | relative energy (kJ/mol) |
| --- | --- | --- |
| 1 | O1-C2-N3-C4 -3°; C2-N3-C4-C5 75°; O1-C2-C10-C11 -128°; hydrogen bond N18-H···O14 2.21 Å | 0.0 |
| 2 | O1-C2-N3-C4 -5°; C2-N3-C4-C5 -79°; O1-C2-C10-C11 146° | 2.4 |
| 3 | O1-C2-N3-C4 2°; C2-N3-C4-C5 156°; O1-C2-C10-C11 -39° | 2.7 |
| 4 | O1-C2-N3-C4 -11°; C2-N3-C4-C5 159°; O1-C2-C10-C11 -129° | 6.3 |

### O=C(NC1CCSCC1)[C@@]12CCCO[C@@H]1C[C@H]1NCC[C@@H]12

| conformer | shape | relative energy (kJ/mol) |
| --- | --- | --- |
| 1 | O1-C2-N3-C4 4°; C2-N3-C4-C5 78°; O1-C2-C10-C11 -90° | 0.0 |
| 2 | O1-C2-N3-C4 -1°; C2-N3-C4-C5 112°; O1-C2-C10-C11 84° | 15.5 |
| 3 | O1-C2-N3-C4 8°; C2-N3-C4-C5 74°; O1-C2-C10-C11 -95° | 15.8 |
| 4 | O1-C2-N3-C4 3°; C2-N3-C4-C5 76°; O1-C2-C10-C11 96°; hydrogen bond N3-H···O14 2.19 Å | 19.8 |
| 5 | O1-C2-N3-C4 -1°; C2-N3-C4-C5 -75°; O1-C2-C10-C11 89°; hydrogen bond N3-H···O14 2.21 Å | 21.5 |

### O=C(NC1CCSCC1)[C@@]12CCCO[C@@H]1C[C@H]1NCC[C@H]12

| conformer | shape | relative energy (kJ/mol) |
| --- | --- | --- |
| 1 | O1-C2-N3-C4 -2°; C2-N3-C4-C5 153°; O1-C2-C10-C11 -29°; N3 on C4 equatorial; C2 on C10 equatorial; C21 on C10 axial; C16 on C15 equatorial; hydrogen bond N3-H···N18 1.89 Å | 0.0 |
| 2 | O1-C2-N3-C4 -5°; C2-N3-C4-C5 159°; O1-C2-C10-C11 74°; N3 on C4 equatorial; C2 on C10 axial; C21 on C10 equatorial; C16 on C15 axial; hydrogen bond N3-H···O14 2.10 Å | 3.1 |
| 3 | O1-C2-N3-C4 -4°; C2-N3-C4-C5 82°; O1-C2-C10-C11 75°; N3 on C4 equatorial; C2 on C10 axial; C21 on C10 equatorial; C16 on C15 axial; hydrogen bond N3-H···O14 2.11 Å | 3.9 |
| 4 | O1-C2-N3-C4 -7°; C2-N3-C4-C5 158°; O1-C2-C10-C11 73°; N3 on C4 equatorial; C2 on C10 axial; C21 on C10 equatorial; C16 on C15 axial; hydrogen bond N3-H···O14 2.12 Å | 4.2 |
| 5 | O1-C2-N3-C4 -4°; C2-N3-C4-C5 -62°; O1-C2-C10-C11 74°; N3 on C4 equatorial; C2 on C10 axial; C21 on C10 equatorial; C16 on C15 axial; hydrogen bond N3-H···O14 2.10 Å | 13.6 |

### N#CC[SiH2]C=O

| conformer | shape | relative energy (kJ/mol) |
| --- | --- | --- |
| 1 | C2-C3-Si4-C5 180°; C3-Si4-C5-O6 0° | 0.0 |
| 2 | C2-C3-Si4-C5 74°; C3-Si4-C5-O6 25° | 1.8 |

### O=C(Oc1nncc2cc(Cl)cc(F)c12)[C@@]12CCCC[C@@H]1CCC2

| conformer | shape | relative energy (kJ/mol) |
| --- | --- | --- |
| 1 | O1-C2-O3-C4 3°; C2-O3-C4-N5 104°; O1-C2-C16-C17 117°; C2 on C16 equatorial; C24 on C16 axial; C22 on C21 equatorial | 0.0 |
| 2 | O1-C2-O3-C4 7°; C2-O3-C4-N5 104°; O1-C2-C16-C17 -120°; C2 on C16 axial; C24 on C16 equatorial; C22 on C21 axial | 1.0 |
| 3 | O1-C2-O3-C4 -9°; C2-O3-C4-N5 -97°; O1-C2-C16-C17 -117°; C2 on C16 axial; C24 on C16 equatorial; C22 on C21 axial | 1.5 |
| 4 | O1-C2-O3-C4 -8°; C2-O3-C4-N5 -94°; O1-C2-C16-C17 131°; C2 on C16 equatorial; C24 on C16 axial; C22 on C21 equatorial | 2.7 |
| 5 | O1-C2-O3-C4 7°; C2-O3-C4-N5 105°; O1-C2-C16-C17 -26°; C2 on C16 equatorial; C24 on C16 axial; C22 on C21 equatorial | 6.6 |

### O=C(Oc1nncc2cc(Cl)cc(F)c12)[C@@]12CCCC[C@H]1CCC2

| conformer | shape | relative energy (kJ/mol) |
| --- | --- | --- |
| 1 | O1-C2-O3-C4 7°; C2-O3-C4-N5 101°; O1-C2-C16-C17 -134°; C2 on C16 axial; C24 on C16 equatorial; C22 on C21 equatorial | 0.0 |
| 2 | O1-C2-O3-C4 -8°; C2-O3-C4-N5 -90°; O1-C2-C16-C17 -111°; C2 on C16 axial; C24 on C16 equatorial; C22 on C21 equatorial | 4.1 |
| 3 | O1-C2-O3-C4 -6°; C2-O3-C4-N5 -103°; O1-C2-C16-C17 26°; C2 on C16 axial; C24 on C16 equatorial; C22 on C21 equatorial | 5.3 |
| 4 | O1-C2-O3-C4 10°; C2-O3-C4-N5 103°; O1-C2-C16-C17 37°; C2 on C16 axial; C24 on C16 equatorial; C22 on C21 equatorial | 5.6 |